Calculated geometry (isolated molecules, Å, at the energy minimum)

20
C5H10N2O3
H 1.5005 -1.6886 1.2545
H -2.8320 0.0175 -2.2567
O 2.1722 1.0771 0.0458
H 0.2370 1.0605 1.8629
C -1.9510 0.6565 -0.5587
H -0.0395 -0.5442 2.5668
H 4.1681 -0.0039 -0.2310
O 3.5285 -0.7079 -0.0653
C 2.3334 -0.1118 0.0928
C -0.6836 -0.1866 -0.6715
N -0.0455 -0.5230 0.4921
H -1.6912 1.6108 -0.0976
H -1.9459 1.3364 -2.4548
O -0.2703 -0.5619 -1.7554
H -1.3824 0.3357 1.8577
C 1.2474 -1.1353 0.3503
H -2.6511 0.1648 0.1184
C -0.3224 0.1290 1.7593
N -2.6081 0.9041 -1.8230
H 1.2358 -1.8291 -0.4864

Structure: CN(CC(=O)O)C(=O)CN

25
C9H11NO4
H 2.9309 1.8693 -2.1249
O -1.9735 -1.1455 -0.8751
H 0.0144 -2.4546 -1.4982
C 0.3121 -1.8005 -0.6805
C 0.2526 -0.2321 1.7925
H 4.3093 -0.4895 -2.1720
H 0.5852 0.7868 1.5890
H 0.4363 1.1775 -1.1918
C 1.3153 -0.8069 -1.1526
C -0.9606 -1.1347 -0.1956
O 2.5458 -1.3075 -1.4609
H -3.4315 2.9435 0.5916
H 1.0559 -0.9132 1.5360
N -0.9476 -0.5511 1.0418
C 1.2800 0.5314 -1.3667
O -3.4337 2.0821 1.0279
H -3.0222 -0.4241 1.1170
H -2.1722 0.2833 2.4950
H 0.0419 -0.3365 2.8561
C 2.5835 0.8907 -1.8467
C -2.1475 0.1488 1.4136
C -2.2447 1.5142 0.7664
O -1.3826 2.0466 0.1210
C 3.3016 -0.2553 -1.8841
H 0.7512 -2.4227 0.1013

Structure: CN(CC(=O)O)C(=O)Cc1ccco1

31
C9H19NO2
C -0.4601 1.4362 -1.5633
H 2.7843 0.9512 2.8120
C 0.4641 -0.3087 2.0982
H -1.5243 1.6036 -1.4160
H -0.3484 2.1240 1.1564
H -0.2604 1.3655 -2.6349
O -2.7776 -2.9527 -0.6487
H -0.5759 -0.3283 1.7729
C 1.2795 0.6881 1.2802
H 0.0688 2.2990 -1.1733
C 1.2957 0.2854 -0.2014
H 0.4831 -0.0263 3.1520
C 0.6973 2.0871 1.4636
H -1.9255 -3.0112 -0.2011
C -0.6415 -0.9412 -0.9845
H -2.6797 -0.3372 -1.2172
H 0.7417 2.3754 2.5144
H -3.4165 -2.3447 -2.4612
O -0.1894 -1.9739 -0.4955
H 3.1700 -0.3142 1.6438
H 1.2555 2.8302 0.8900
H 0.8609 -1.3178 1.9982
N -0.0104 0.2529 -0.8491
H 1.9237 0.9864 -0.7568
C -2.4857 -2.3649 -1.8973
C 2.7296 0.6771 1.7583
H 1.7289 -0.7095 -0.2920
H -1.7642 -2.9695 -2.4533
H -1.8093 -0.4987 -2.7362
H 3.3363 1.3871 1.1932
C -1.9504 -0.9504 -1.7513

Structure: CN(CC(C)(C)C)C(=O)CCO

27
C8H16ClNO
H -0.8612 -1.6139 -0.3535
H 1.6428 1.0931 0.5919
H 0.3304 -0.7265 -2.3999
N -0.9972 0.2526 0.5232
C -1.9457 0.6074 -0.3800
O -2.1518 -0.0074 -1.4145
H 0.0808 0.6711 2.2459
H -3.1658 1.8592 0.9393
C -2.7768 1.8418 -0.0745
H 0.5261 0.8618 -1.6681
H 1.9486 -0.0249 -2.2212
H 1.8577 -2.6622 0.4300
H 2.7222 -2.0981 -1.0011
C -0.2488 -0.9759 0.2821
H 3.0225 0.1549 0.0325
Cl -1.8124 3.3289 -0.2990
H -1.6428 0.4166 2.5317
C 1.7383 -2.1701 -0.5371
H -3.5859 1.8716 -0.7929
C 1.1230 -0.7817 -0.3793
H 2.1598 -0.3489 1.4858
H -0.1160 -1.4739 1.2456
C 0.9699 -0.1304 -1.7508
C -0.9118 0.8514 1.8454
H 1.1134 -2.8038 -1.1676
H -1.0545 1.9267 1.7964
C 2.0351 0.0808 0.4893

Structure: CN(CC(C)(C)C)C(=O)CCl